**Computed bond strengths (isolated molecules, 298.15 K, from a machine-learned potential, ±2 kJ/mol)**

**CC(=O)Nc1ccc2cccnc2c1**

| bond | radicals formed | bond dissociation enthalpy (kJ/mol) |
| --- | --- | --- |
| C-N | C[C]=O (acetyl radical) + [NH]c1ccc2cccnc2c1 | 345.1 |
| C-C | [CH3] (methyl radical) + O=[C]Nc1ccc2cccnc2c1 | 368.3 |
| N-H | CC(=O)[N]c1ccc2cccnc2c1 + [H] (hydrogen atom) | 402.8 |
| C-H | [CH2]C(=O)Nc1ccc2cccnc2c1 + [H] (hydrogen atom) | 409.7 |
| C-H | CC(=O)Nc1ccc2cc[c]nc2c1 + [H] (hydrogen atom) | 443.8 |
| C-N | CC([NH])=O + [c]1ccc2cccnc2c1 | 460.5 |
| C-H | CC(=O)Nc1ccc2[c]ccnc2c1 + [H] (hydrogen atom) | 470.4 |
| C-H | CC(=O)Nc1c[c]c2cccnc2c1 + [H] (hydrogen atom) | 472.2 |
| C-H | CC(=O)Nc1[c]cc2cccnc2c1 + [H] (hydrogen atom) | 474.2 |
| C-H | CC(=O)Nc1ccc2c[c]cnc2c1 + [H] (hydrogen atom) | 474.9 |
| C-H | CC(=O)Nc1[c]c2ncccc2cc1 + [H] (hydrogen atom) | 483.1 |

**CSC(O)C(=O)OCC=O**

| bond | radicals formed | bond dissociation enthalpy (kJ/mol) |
| --- | --- | --- |
| C-S | C[S] + O=CCOC(=O)[CH]O | 245.3 |
| C-S | [CH3] (methyl radical) + O=CCOC(=O)C(O)[S] | 320.2 |
| C-O | CSC(O)C([O])=O + [CH2]C=O | 323.3 |
| C-H | CS[C](O)C(=O)OCC=O + [H] (hydrogen atom) | 340.7 |
| C-C | [CH2]OC(=O)C(O)SC + [CH]=O (formyl radical) | 341.5 |
| C-O | CS[CH]C(=O)OCC=O + [OH] (hydroxyl radical) | 342.4 |
| C-C | CS[CH]O + O=[C]OCC=O | 367.4 |
| C-H | CSC(O)C(=O)OC[C]=O + [H] (hydrogen atom) | 375.6 |
| C-H | CSC(O)C(=O)O[CH]C=O + [H] (hydrogen atom) | 379.9 |
| C-H | [CH2]SC(O)C(=O)OCC=O + [H] (hydrogen atom) | 403.1 |
| C-O | CSC(O)[C]=O + [O]CC=O | 424.6 |
| O-H | CSC([O])C(=O)OCC=O + [H] (hydrogen atom) | 439.0 |

**CN(C)c1cccc(CCS(C)(=O)=O)c1**

| bond | radicals formed | bond dissociation enthalpy (kJ/mol) |
| --- | --- | --- |
| C-N | [CH3] (methyl radical) + C[N]c1cccc(CCS(C)(=O)=O)c1 | 296.5 |
| C-S | CN(C)c1cccc(CC[S](=O)=O)c1 + [CH3] (methyl radical) | 301.7 |
| C-S | [CH2]Cc1cccc(N(C)C)c1 + C[S](=O)=O | 313.0 |
| C-C | [CH2]c1cccc(N(C)C)c1 + [CH2]S(C)(=O)=O | 348.0 |
| C-H | [CH2]N(C)c1cccc(CCS(C)(=O)=O)c1 + [H] (hydrogen atom) | 377.7 |
| C-H | CN(C)c1cccc([CH]CS(C)(=O)=O)c1 + [H] (hydrogen atom) | 378.7 |
| C-N | C[N]C + CS(=O)(=O)CCc1c[c]ccc1 | 400.3 |
| C-H | CN(C)c1cccc(C[CH]S(C)(=O)=O)c1 + [H] (hydrogen atom) | 419.1 |
| C-C | CN(C)c1c[c]ccc1 + [CH2]CS(C)(=O)=O | 434.2 |
| C-H | [CH2]S(=O)(=O)CCc1cccc(N(C)C)c1 + [H] (hydrogen atom) | 436.4 |
| C-H | CN(C)c1[c]c(CCS(C)(=O)=O)ccc1 + [H] (hydrogen atom) | 467.2 |
| C-H | CN(C)c1[c]ccc(CCS(C)(=O)=O)c1 + [H] (hydrogen atom) | 467.2 |
| C-H | CN(C)c1c[c]cc(CCS(C)(=O)=O)c1 + [H] (hydrogen atom) | 469.6 |
| C-H | CN(C)c1cc[c]c(CCS(C)(=O)=O)c1 + [H] (hydrogen atom) | 475.3 |